Condensation of the acid with methylamine with CN by substituent (calculated, isolated molecules, 298.15 K, from a machine-learned potential, ±0.03 eV):

substituent: molecule | product | reaction enthalpy (eV)
methylsulfonyl: CS(=O)(=O)N(C(=O)O)[N+](=O)[O-] | CNC(=O)N([N+](=O)[O-])S(C)(=O)=O + O | -0.523
phenoxy: O=C(O)N(Oc1ccccc1)[N+](=O)[O-] | CNC(=O)N(Oc1ccccc1)[N+](=O)[O-] + O | -0.467
hydroxymethyl: O=C(O)N(CO)[N+](=O)[O-] | CNC(=O)N(CO)[N+](=O)[O-] + O | -0.451
propynyl: CC#CN(C(=O)O)[N+](=O)[O-] | CC#CN(C(=O)NC)[N+](=O)[O-] + O | -0.443
silyl: O=C(O)N([SiH3])[N+](=O)[O-] | CNC(=O)N([SiH3])[N+](=O)[O-] + O | -0.439
4-chlorophenyl: O=C(O)N(c1ccc(Cl)cc1)[N+](=O)[O-] | CNC(=O)N(c1ccc(Cl)cc1)[N+](=O)[O-] + O | -0.424
methoxymethyl: COCN(C(=O)O)[N+](=O)[O-] | CNC(=O)N(COC)[N+](=O)[O-] + O | -0.418
benzyl: O=C(O)N(Cc1ccccc1)[N+](=O)[O-] | CNC(=O)N(Cc1ccccc1)[N+](=O)[O-] + O | -0.416